# Calculated reaction enthalpies from bond strengths (gas phase, 298.15 K, bond dissociation enthalpies in kJ/mol, machine-learned potential, ±2 kJ/mol)

C#CCOC(=O)C(N)S + N -> NC(=O)C(N)S + C#CCO; broken C-O in C#CCOC(=O)C(N)S 422, N-H in N 449; formed C-N in NC(=O)C(N)S 423, O-H in C#CCO 445; ΔH 871 - 868 = 3 kJ/mol